Proton affinities of CCCCC(CS)C(=O)OC, computed (gas phase, 298.15 K, from a machine-learned potential, ±0.5 kcal/mol)

ion formed	atom	proton affinity (kcal/mol)
CCCCC(CS)C(=[OH+])OC	O	208.6
CCCCC(CS)C(=O)[OH+]C	O	191.5